**Calculated electron affinities of radicals (gas phase, 298.15 K, ±2 kJ/mol)**

{"radical": "C=CCC([NH])CC", "anion": "C=CCC([NH-])CC", "electron_affinity_kj_per_mol": 93.6}
{"radical": "C=CCC([NH])CC(C)C", "anion": "C=CCC([NH-])CC(C)C", "electron_affinity_kj_per_mol": 98.3}
{"radical": "C=CCC([NH])CC(C)=O", "anion": "C=CCC([NH-])CC(C)=O", "electron_affinity_kj_per_mol": 129.6}
{"radical": "C#CCC([NH])CSC", "anion": "C#CCC([NH-])CSC", "electron_affinity_kj_per_mol": 132.3}
{"radical": "C=CCC([NH])CCO", "anion": "C=CCC([NH-])CCO", "electron_affinity_kj_per_mol": 160.9}
{"radical": "C#CCC([NH])C[N+](=O)[O-]", "anion": "C#CCC([NH-])C[N+](=O)[O-]", "electron_affinity_kj_per_mol": 170.4}
{"radical": "C=CCC(N)[CH]C(C)=O", "anion": "C=CCC(N)[CH-]C(C)=O", "electron_affinity_kj_per_mol": 193.3}
{"radical": "[CH2]C(=O)CC(N)CC=C", "anion": "C=CCC(N)CC([CH2-])=O", "electron_affinity_kj_per_mol": 200.9}
{"radical": "C=CCC(N)CC[O]", "anion": "C=CCC(N)CC[O-]", "electron_affinity_kj_per_mol": 211.8}
{"radical": "[C]#CCC(N)CSC", "anion": "[C-]#CCC(N)CSC", "electron_affinity_kj_per_mol": 313.8}
{"radical": "[C]#CCC(N)C[N+](=O)[O-]", "anion": "[C-]#CCC(N)C[N+](=O)[O-]", "electron_affinity_kj_per_mol": 336.1}